Isomers, computed (isolated molecules, 298.15 K):

**C11H13NO2 (±0.2 kcal/mol)**

isomer: relative enthalpy (kcal/mol)
- Cc1ccc([C@@H]2N[C@H]2CC(=O)O)cc1: 1.4
- Cc1ccc([C@@H]2N[C@@H]2CC(=O)O)cc1: 0.0

**C17H29N3OSSi (±1 kcal/mol)**

- C[Si](C)(C)N1CSCCCC[C@@H]1NCc1cccc(C(N)=O)c1: 13.4
- CC(=O)N(c1ccc(CC2CCSCC2)nc1CN)[Si](C)(C)C: 0.0

**C5H7ClO (±0.17 kcal/mol)**

- CC(=O)/C(C)=C\Cl: 3.4
- CC(=O)/C(C)=C/Cl: 0.0

**C5H10N2Si (±0.18 kcal/mol)**

- C/N=C(/[SiH3])CCC#N: 3.5
- C/N=C(\[SiH3])CCC#N: 0.0

**C6H10O4S2 (±0.2 kcal/mol)**

- C[S@@](=O)CC(=O)/C=C(\O)[S@@](C)=O: 0.9
- C[S@](=O)/C(O)=C/C(=O)C[S@@](C)=O: 0.5
- C[S@](=O)/C(O)=C\C(=O)C[S@@](C)=O: 0.2
- C[S@@](=O)CC(=O)/C=C(/O)[S@@](C)=O: 0.0

**C10H11N4O3PS (±0.8 kcal/mol)**

- CP(C)c1cnccc1SCc1nnoc1[N+](=O)[O-]: 78.3
- Cc1cc(/C(=N\c2nnns2)C(=O)O)c(P(C)C)o1: 0.0

**C6H7F3O2 (±0.2 kcal/mol)**

- CC(=O)C/C=C/OC(F)(F)F: 1.3
- CC(=O)C/C=C\OC(F)(F)F: 0.0

**C9H8BrN3 (±0.6 kcal/mol)**

- Nc1ccc(-c2cc(Br)[nH]n2)cc1: 10.7
- Nc1ccc(-c2cc(Br)n[nH]2)cc1: 9.9
- NCc1ncc2cc(Br)ccc2n1: 0.0